Computed deprotonation enthalpies of Nc1ccc(C(O)C=C[SiH3])cc1 (isolated molecules, 298.15 K, machine-learned potential, ±0.5 kcal/mol):

ion formed	atom	deprotonation enthalpy (kcal/mol)
[NH-]c1ccc(C(O)C=C[SiH3])cc1	N	357.4